Reaction enthalpies from bond strengths, calculated (gas phase, 298.15 K, bond dissociation enthalpies in kcal/mol, ±0.6 kcal/mol)

COC(=O)c1cocc1[N+](=O)[O-] + O -> CO + O=C(O)c1cocc1[N+](=O)[O-]: ΔH 3.6 kcal/mol
  broken: C-O in COC(=O)c1cocc1[N+](=O)[O-] 88.9, O-H in O 118.6
  formed: C-O in CO 91.8, O-H in O=C(O)c1cocc1[N+](=O)[O-] 112.1